Effects of one substituent (computed, isolated molecules, 298.15 K, ±0.5 kcal/mol)

Bond dissociation enthalpy:

| substituent | molecule | product | bond dissociation enthalpy (kcal/mol) |
| --- | --- | --- | --- |
| nitro | O=C(CCO)NC[N+](=O)[O-] | O=[C]CCO + [NH]C[N+](=O)[O-] | 97.7 |
| mercapto | O=C(CCO)NCS | O=[C]CCO + [NH]CS | 98.0 |
| ethyl | CCCNC(=O)CCO | CCC[NH] + O=[C]CCO | 98.4 |
| trifluoromethyl | O=C(CCO)NCC(F)(F)F | O=[C]CCO + [NH]CC(F)(F)F | 98.8 |
| acetyl | CC(=O)CNC(=O)CCO | CC(=O)C[NH] + O=[C]CCO | 100.0 |

| substituent | molecule | product | bond dissociation enthalpy (kcal/mol) |
| --- | --- | --- | --- |
| dimethylamino | COC(=O)c1cccc(N(C)C)c1 | COC(=O)c1c[c]cc(N(C)C)c1 + [H] | 112.4 |
| amino | COC(=O)c1cccc(N)c1 | COC(=O)c1c[c]cc(N)c1 + [H] | 112.7 |
| vinyl | C=Cc1cccc(C(=O)OC)c1 | C=Cc1c[c]cc(C(=O)OC)c1 + [H] | 112.9 |
| methylsulfonyl | COC(=O)c1cccc(S(C)(=O)=O)c1 | COC(=O)c1c[c]cc(S(C)(=O)=O)c1 + [H] | 113.5 |
| nitro | COC(=O)c1cccc([N+](=O)[O-])c1 | COC(=O)c1c[c]cc([N+](=O)[O-])c1 + [H] | 113.8 |

Deprotonation enthalpy:

| substituent | molecule | product | deprotonation enthalpy (kcal/mol) |
| --- | --- | --- | --- |
| carboxy | O=C(O)CNS(=O)(=O)CBr | O=C(O)CNS(=O)(=O)[CH-]Br | 345.6 |
| methoxy | COCNS(=O)(=O)CBr | COCNS(=O)(=O)[CH-]Br | 354.5 |
| cyclopropyl | O=S(=O)(CBr)NCC1CC1 | O=S(=O)([CH-]Br)NCC1CC1 | 355.6 |
| tert-butyl | CC(C)(C)CNS(=O)(=O)CBr | CC(C)(C)CNS(=O)(=O)[CH-]Br | 355.7 |
| ethyl | CCCNS(=O)(=O)CBr | CCCNS(=O)(=O)[CH-]Br | 356.1 |